**Computed bond dissociation enthalpies (isolated molecules, 298.15 K, some bonds left out, ±1.9 kJ/mol)**

**O=Cc1ccccc1F**

| bond | radicals formed | bond dissociation enthalpy (kJ/mol) |
| --- | --- | --- |
| C-F | O=Cc1[c]cccc1 + [F] | 525 |
| C-H | O=Cc1ccc[c]c1F + [H] | 483 |
| C-H | O=Cc1[c]cccc1F + [H] | 482 |
| C-H | O=Cc1c[c]ccc1F + [H] | 476 |
| C-H | O=Cc1cc[c]cc1F + [H] | 473 |
| C-C | [CH]=O + Fc1[c]cccc1 | 417 |
| C-H | O=[C]c1ccccc1F + [H] | 384 |

**CC=C=CC(N)=O**

| bond | radicals formed | bond dissociation enthalpy (kJ/mol) |
| --- | --- | --- |
| N-H | CC=C=CC([NH])=O + [H] | 469 |
| C-N | CC=C=C[C]=O + [NH2] | 414 |
| C-H | [CH2]C=C=CC(N)=O + [H] | 374 |
| C-H | C[C]=C=CC(N)=O + [H] | 357 |
| C-C | [CH3] + [CH]=C=CC(N)=O | 330 |
| C-C | [CH]=C=CC + N[C]=O | 328 |